**Effects of one substituent (calculated, isolated molecules, 298.15 K, ±2 kJ/mol)**

Bond dissociation enthalpy:

substituent      molecule                    product                            bond dissociation enthalpy (kJ/mol)
isopropenyl      C=C(C)CC(=O)CC(O)c1ccccc1   [CH2]C(=C)C + O=[C]CC(O)c1ccccc1   304
propynyl         CC#CCC(=O)CC(O)c1ccccc1     [CH2]C#CC + O=[C]CC(O)c1ccccc1     304
amino            NCC(=O)CC(O)c1ccccc1        [CH2]N + O=[C]CC(O)c1ccccc1        328
methoxycarbonyl  COC(=O)CC(=O)CC(O)c1ccccc1  [CH2]C(=O)OC + O=[C]CC(O)c1ccccc1  331
acetyl           CC(=O)CC(=O)CC(O)c1ccccc1   [CH2]C(C)=O + O=[C]CC(O)c1ccccc1   332
isopropyl        CC(C)CC(=O)CC(O)c1ccccc1    [CH2]C(C)C + O=[C]CC(O)c1ccccc1    358
H                CC(=O)CC(O)c1ccccc1         [CH3] + O=[C]CC(O)c1ccccc1         359
carboxymethyl    O=C(O)CCC(=O)CC(O)c1ccccc1  [CH2]CC(=O)O + O=[C]CC(O)c1ccccc1  363

substituent     molecule                     product                              bond dissociation enthalpy (kJ/mol)
cyclopropyl     c1cc(C2CC2)nc(C2CC2)n1       [c]1cc(C2CC2)nc(C2CC2)n1 + [H]       444
vinyl           C=Cc1nccc(C2CC2)n1           C=Cc1n[c]cc(C2CC2)n1 + [H]           445
aminomethyl     NCc1nccc(C2CC2)n1            NCc1n[c]cc(C2CC2)n1 + [H]            446
amino           Nc1nccc(C2CC2)n1             Nc1n[c]cc(C2CC2)n1 + [H]             446
methylthio      CSc1nccc(C2CC2)n1            CSc1n[c]cc(C2CC2)n1 + [H]            447
ethynyl         C#Cc1nccc(C2CC2)n1           C#Cc1n[c]cc(C2CC2)n1 + [H]           447
methylsulfonyl  CS(=O)(=O)c1nccc(C2CC2)n1    CS(=O)(=O)c1n[c]cc(C2CC2)n1 + [H]    453
nitro           O=[N+]([O-])c1nccc(C2CC2)n1  O=[N+]([O-])c1n[c]cc(C2CC2)n1 + [H]  455

Deprotonation enthalpy:

substituent                molecule                           product                                deprotonation enthalpy (kJ/mol)
carboxymethyl              O=C(O)CC1CC(=O)NC1=O               O=C(O)CC1[CH-]C(=O)NC1=O               1448
4-cyanophenyl              N#Cc1ccc(C2CC(=O)NC2=O)cc1         N#Cc1ccc(C2[CH-]C(=O)NC2=O)cc1         1449
trifluoromethyl            O=C1CC(C(F)(F)F)C(=O)N1            O=C1[CH-]C(C(F)(F)F)C(=O)N1            1458
4-(trifluoromethyl)phenyl  O=C1CC(c2ccc(C(F)(F)F)cc2)C(=O)N1  O=C1[CH-]C(c2ccc(C(F)(F)F)cc2)C(=O)N1  1459
formyl                     O=CC1CC(=O)NC1=O                   O=CC1[CH-]C(=O)NC1=O                   1479
hydroxy                    O=C1CC(O)C(=O)N1                   O=C1[CH-]C(O)C(=O)N1                   1483
methyl                     CC1CC(=O)NC1=O                     CC1[CH-]C(=O)NC1=O                     1504
H                          O=C1CCC(=O)N1                      O=C1[CH-]CC(=O)N1                      1506